# Reaction enthalpies from bond strengths, computed (gas phase, 298.15 K, bond dissociation enthalpies in kJ/mol, ±2 kJ/mol)

N#CCN=CCC(N)=O + O -> NC(=O)CC=NCO + C#N: ΔH 52.5 kJ/mol
  broken: C-C in N#CCN=CCC(N)=O 438.2, O-H in O 496.4
  formed: C-O in NC(=O)CC=NCO 353.8, C-H in C#N 528.3